Computed vibrations of CSCC(=O)OP(=O)(O)O, C3H7O5PS (gas phase, harmonic):

Harmonic vibrations (cm^-1): 30, 48, 75, 100, 162, 172, 205, 236, 281, 340, 352, 357, 427, 468, 486, 598, 610, 701, 739, 777, 810, 896, 907, 951, 976, 987, 1022, 1065, 1130, 1157, 1249, 1311, 1366, 1395, 1458, 1475, 1490, 1767, 3050, 3089, 3144, 3152, 3163, 3616, 3842
Zero-point energy: 73.8 kcal/mol
Entropy at 298.15 K (vibrations below 60 cm^-1 counted as 60): 450.4 J/(mol K)
Rotational constants (GHz): 2.018, 0.574, 0.554